# Calculated conformers (gas phase, atoms numbered as in the SMILES, hydrogens last, machine-learned potential, ±0.4 kJ/mol)

## CC(C)[C@H](O)/C=C\[C@@H]1CO1

conformer: shape, energy above the lowest (kJ/mol)
- 1: C1-C2-C4-O5 66°; C2-C4-O5-H19 -177°; C2-C4-C6-C7 -104°; C6-C7-C8-C9 -155°, 0.00
- 2: C1-C2-C4-O5 -178°; C2-C4-O5-H19 -61°; C2-C4-C6-C7 81°; C6-C7-C8-C9 72°; hydrogen bond O5-H···O10 1.82 Å, 2.16
- 3: C1-C2-C4-O5 178°; C2-C4-O5-H19 178°; C2-C4-C6-C7 -116°; C6-C7-C8-C9 88°, 2.37
- 4: C1-C2-C4-O5 -65°; C2-C4-O5-H19 171°; C2-C4-C6-C7 -97°; C6-C7-C8-C9 87°, 5.03
- 5: C1-C2-C4-O5 64°; C2-C4-O5-H19 52°; C2-C4-C6-C7 -100°; C6-C7-C8-C9 -68°, 9.43

## O=C(NCBr)NCc1ccccc1

- 1: O1-C2-N3-C4 14°; C2-N3-C4-Br5 82°; O1-C2-N6-C7 11°; C2-N6-C7-C8 88°; N6-C7-C8-C9 -75°, 0.00
- 2: O1-C2-N3-C4 -177°; C2-N3-C4-Br5 -74°; O1-C2-N6-C7 -7°; C2-N6-C7-C8 -88°; N6-C7-C8-C9 79°, 0.02
- 3: O1-C2-N3-C4 -15°; C2-N3-C4-Br5 -83°; O1-C2-N6-C7 -167°; C2-N6-C7-C8 -72°; N6-C7-C8-C9 -36°, 1.63
- 4: O1-C2-N3-C4 178°; C2-N3-C4-Br5 74°; O1-C2-N6-C7 6°; C2-N6-C7-C8 -178°; N6-C7-C8-C9 -103°, 2.87
- 5: O1-C2-N3-C4 -178°; C2-N3-C4-Br5 -74°; O1-C2-N6-C7 -5°; C2-N6-C7-C8 159°; N6-C7-C8-C9 -51°, 3.12

## NC(=O)[C@H]1CCN(CO)C(=O)C1

- 1: H13-N1-C2-O3 -174°; N1-C2-C4-C5 -124°; C6-N7-C8-O9 90°; N7-C8-O9-H22 70°; hydrogen bond O9-H···O11 2.23 Å, 0.00
- 2: H13-N1-C2-O3 -176°; N1-C2-C4-C5 118°; C6-N7-C8-O9 -89°; N7-C8-O9-H22 -70°; hydrogen bond O9-H···O11 2.27 Å, 0.23
- 3: H13-N1-C2-O3 -3°; N1-C2-C4-C5 -132°; C6-N7-C8-O9 -116°; N7-C8-O9-H22 -67°; hydrogen bond O9-H···O11 2.21 Å, 3.26
- 4: H13-N1-C2-O3 6°; N1-C2-C4-C5 -54°; C6-N7-C8-O9 -90°; N7-C8-O9-H22 -70°; hydrogen bond O9-H···O11 2.28 Å, 9.80

## C[C@H](CCl)OC(=O)CC=O

- 1: C1-C2-C3-Cl4 68°; C1-C2-O5-C6 -158°; C2-O5-C6-O7 5°; O5-C6-C8-C9 81°; C6-C8-C9-O10 0°, 0.00
- 2: C1-C2-C3-Cl4 175°; C1-C2-O5-C6 -83°; C2-O5-C6-O7 -4°; O5-C6-C8-C9 -81°; C6-C8-C9-O10 1°, 0.92
- 3: C1-C2-C3-Cl4 -60°; C1-C2-O5-C6 -161°; C2-O5-C6-O7 1°; O5-C6-C8-C9 -174°; C6-C8-C9-O10 136°, 1.54
- 4: C1-C2-C3-Cl4 68°; C1-C2-O5-C6 -80°; C2-O5-C6-O7 -5°; O5-C6-C8-C9 -83°; C6-C8-C9-O10 2°, 3.06
- 5: C1-C2-C3-Cl4 -61°; C1-C2-O5-C6 -162°; C2-O5-C6-O7 2°; O5-C6-C8-C9 22°; C6-C8-C9-O10 -130°, 3.21

## CO[C@H]1[C@H](OC)c2nnc(Cc3ccccn3)nc2C[C@H]1N(C)C

- 1: C1-O2-C3-C4 150°; C3-C4-O5-C6 164°; N9-C10-C11-C12 90°; C10-C11-C12-C13 -55°; C20-C21-N22-C23 -172°, 0.00
- 2: C1-O2-C3-C4 85°; C3-C4-O5-C6 163°; N9-C10-C11-C12 -95°; C10-C11-C12-C13 56°; C20-C21-N22-C23 -76°, 0.09
- 3: C1-O2-C3-C4 149°; C3-C4-O5-C6 165°; N9-C10-C11-C12 -125°; C10-C11-C12-C13 -135°; C20-C21-N22-C23 -172°, 1.42
- 4: C1-O2-C3-C4 149°; C3-C4-O5-C6 166°; N9-C10-C11-C12 -114°; C10-C11-C12-C13 -146°; C20-C21-N22-C23 -172°, 1.79
- 5: C1-O2-C3-C4 85°; C3-C4-O5-C6 163°; N9-C10-C11-C12 -35°; C10-C11-C12-C13 -50°; C20-C21-N22-C23 -158°, 4.77

## N[C@H]1C[C@@H]2C[C@H](S(=O)(=O)c3nnco3)CC[C@H]2[C@@H]1N(O)CCO

- 1: H24-N1-C2-C3 -176°; C5-C6-S7-O8 -81°; C6-S7-C10-N11 -13°; C17-C18-N19-O20 175°; C18-N19-O20-H40 123°; C3 on C4 equatorial; S7 on C6 equatorial; C18 on C17 equatorial, 0.00
- 2: H24-N1-C2-C3 65°; C5-C6-S7-O8 -81°; C6-S7-C10-N11 -17°; C17-C18-N19-O20 -66°; C18-N19-O20-H40 175°; C3 on C4 equatorial; S7 on C6 equatorial; C18 on C17 equatorial; hydrogen bond O20-H···O23 1.97 Å, 5.75
- 3: H24-N1-C2-C3 65°; C5-C6-S7-O8 54°; C6-S7-C10-N11 -14°; C17-C18-N19-O20 169°; C18-N19-O20-H40 54°; C3 on C4 equatorial; S7 on C6 equatorial; C18 on C17 equatorial; hydrogen bond O20-H···N1 1.93 Å, 6.67
- 4: H24-N1-C2-C3 -60°; C5-C6-S7-O8 -179°; C6-S7-C10-N11 4°; C17-C18-N19-O20 -44°; C18-N19-O20-H40 -119°; C3 on C4 equatorial; S7 on C6 equatorial; C18 on C17 equatorial, 10.57
- 5: H24-N1-C2-C3 -176°; C5-C6-S7-O8 -170°; C6-S7-C10-N11 -73°; C17-C18-N19-O20 176°; C18-N19-O20-H40 130°; C3 on C4 equatorial; S7 on C6 equatorial; C18 on C17 equatorial, 13.96